Heats of reaction, computed (gas phase, 298.15 K, ±0.8 kcal/mol):

reaction	reaction enthalpy (kcal/mol)	ΔG (kcal/mol)
Cc1ccc(C=NOC(=O)CCl)cc1 + ClCl → Cc1ccc(C=NOC(=O)CCl)cc1Cl + Cl	-29.5	-28.1
Cc1ccc(C=NOC(=O)CCl)cc1 + O[N+](=O)[O-] → Cc1ccc(C=NOC(=O)CCl)c([N+](=O)[O-])c1 + O	-25.7	-24.4
Cc1ccc(C=NOC(=O)CCl)cc1 + O[N+](=O)[O-] → Cc1ccc(C=NOC(=O)CCl)cc1[N+](=O)[O-] + O	-27.1	-25.1
Cc1ccc(C=NOC(=O)CCl)cc1 + C → CCCl + Cc1ccc(C=NOC=O)cc1	2.5	0.0
Cc1ccc(C=NOC(=O)CCl)cc1 + O → Cc1ccc(C=NOC(=O)CO)cc1 + Cl	0.4	1.1
Cc1ccc(C=NOC(=O)CCl)cc1 + C → C=NOC(=O)CCl + Cc1ccc(C)cc1	10.0	7.2
Cc1ccc(C=NOC(=O)CCl)cc1 + ClCl → Cc1ccc(C=NOC(=O)C(Cl)Cl)cc1 + Cl	-23.5	-23.0
Cc1ccc(C=NOC(=O)CCl)cc1 + ClCl → O=C(CCl)ON=Cc1ccc(CCl)cc1 + Cl	-26.3	-25.1
N#CC=NOC(=O)CC1CC1 + O → NC(=O)C=NOC(=O)CC1CC1	-24.2	-13.2
N#CC=NOC(=O)CC1CC1 + C → CCC1CC1 + N#CC=NOC=O	9.1	7.0
N#CC=NOC(=O)CC1CC1 + [H][H] → N#CCNOC(=O)CC1CC1	-24.0	-15.0
N#CC=NOC(=O)CC1CC1 + [H][H] → CCCCC(=O)ON=CC#N	-36.2	-28.7
N#CC=NOC(=O)CC1CC1 + C → C#N + CC=NOC(=O)CC1CC1	0.7	0.0
N#CC=NOC(=O)CC1CC1 + ClCl → N#CC=NOC(=O)CC1CC1Cl + Cl	-28.1	-27.2
N#CC=NOC(=O)CC1CC1 + ClCl → N#CC=NOC(=O)C(Cl)C1CC1 + Cl	-25.9	-25.2
N#CC=NOC(=O)CC1CC1 + [H][H] → CC(C)CC(=O)ON=CC#N	-38.6	-30.6
N#CCC=NOC(=O)CC(=O)O + ClCl → N#CCC=NOC(=O)C(Cl)C(=O)O + Cl	-20.1	-19.2
N#CCC=NOC(=O)CC(=O)O + CO → COC(=O)CC(=O)ON=CCC#N + O	-5.4	-4.0
N#CCC=NOC(=O)CC(=O)O + O → NC(=O)CC=NOC(=O)CC(=O)O	-22.0	-10.1
N#CCC=NOC(=O)CC(=O)O + ClCl → N#CC(Cl)C=NOC(=O)CC(=O)O + Cl	-19.8	-19.2
N#CCC=NOC(=O)CC(=O)O + CN → CNC(=O)CC(=O)ON=CCC#N + O	-8.7	-8.3
N#CCC=NOC(=O)CC(=O)O + C → C#N + CCC=NOC(=O)CC(=O)O	5.5	5.0
N#CCC=NOC(=O)CC(=O)O → CC(=O)ON=CCC#N + O=C=O	-10.2	-21.3
N#CCC=NOC(=O)CC(=O)O + [H][H] → N#CCCNOC(=O)CC(=O)O	-22.4	-13.5
N#CCC=NOC(=O)CC(N)=O + O → NC(=O)CC=NOC(=O)CC(N)=O	-20.3	-9.2
N#CCC=NOC(=O)CC(N)=O + O → N + N#CCC=NOC(=O)CC(=O)O	3.1	3.5
N#CCC=NOC(=O)CC(N)=O + C → CC(=O)ON=CCC#N + CC(N)=O	1.8	-1.8
N#CCC=NOC(=O)CC(N)=O + ClCl → N#CC(Cl)C=NOC(=O)CC(N)=O + Cl	-21.3	-20.6
N#CCC=NOC(=O)CC(N)=O + C → CCC(=O)ON=CCC#N + NC=O	7.8	4.8
N#CCC=NOC(=O)CC(N)=O + [H][H] → N#CCCNOC(=O)CC(N)=O	-22.7	-12.7
N#CCC=NOC(=O)CC(N)=O + ClCl → N#CCC=NOC(=O)C(Cl)C(N)=O + Cl	-21.5	-21.0
N#CCC=NOC(=O)Cc1ccncc1 + O[N+](=O)[O-] → N#CCC=NOC(=O)Cc1ccncc1[N+](=O)[O-] + O	-27.5	-25.1
N#CCC=NOC(=O)Cc1ccncc1 + ClCl → N#CC(Cl)C=NOC(=O)Cc1ccncc1 + Cl	-21.6	-20.6
N#CCC=NOC(=O)Cc1ccncc1 + ClCl → N#CCC=NOC(=O)Cc1ccnc(Cl)c1 + Cl	-30.5	-30.1
N#CCC=NOC(=O)Cc1ccncc1 + C → C=NOC(=O)Cc1ccncc1 + CCC#N	3.6	1.2
N#CCC=NOC(=O)Cc1ccncc1 + ClCl → N#CCC=NOC(=O)C(Cl)c1ccncc1 + Cl	-23.7	-23.4
N#CCC=NOC(=O)Cc1ccncc1 + [H][H] → N#CCCNOC(=O)Cc1ccncc1	-23.0	-14.0
N#CCC=NOC(=O)Cc1ccncc1 + O[N+](=O)[O-] → N#CCC=NOC(=O)Cc1ccnc([N+](=O)[O-])c1 + O	-28.0	-26.6
N#CCC=NOC(=O)Cc1ccncc1 + O → NC(=O)CC=NOC(=O)Cc1ccncc1	-21.7	-10.1
N#CCCC(=O)ON=CN + [H][H] → N#CCCC(=O)ONCN	-11.1	-2.4
N#CCCC(=O)ON=CN + C → CC#N + CCC(=O)ON=CN	1.2	-0.6
N#CCCC(=O)ON=CN + ClCl → N#CC(Cl)CC(=O)ON=CN + Cl	-19.6	-19.8
N#CCCC(=O)ON=CN + ClCl → N#CCC(Cl)C(=O)ON=CN + Cl	-24.6	-23.9
N#CCCC(=O)ON=CN + C → CC(=O)ON=CN + CCC#N	1.8	-1.0
N#CCCC(=O)ON=CN + O → NC=NOC(=O)CCC(N)=O	-20.9	-9.2
N#Cc1ccc(C=NOC(=O)CBr)cc1 + O → NC(=O)c1ccc(C=NOC(=O)CBr)cc1	-18.2	-6.8
N#Cc1ccc(C=NOC(=O)CBr)cc1 + O[N+](=O)[O-] → N#Cc1ccc(C=NOC(=O)CBr)cc1[N+](=O)[O-] + O	-22.6	-20.8
N#Cc1ccc(C=NOC(=O)CBr)cc1 + O[N+](=O)[O-] → N#Cc1ccc(C=NOC(=O)CBr)c([N+](=O)[O-])c1 + O	-23.2	-21.4
N#Cc1ccc(C=NOC(=O)CBr)cc1 + ClCl → N#Cc1ccc(C=NOC(=O)CBr)cc1Cl + Cl	-26.8	-26.1
N#Cc1ccc(C=NOC(=O)CBr)cc1 + N → N#Cc1ccc(C=NOC(=O)CN)cc1 + Br	0.1	0.1
N#Cc1ccc(C=NOC(=O)CBr)cc1 + ClCl → N#Cc1ccc(C=NOC(=O)CBr)c(Cl)c1 + Cl	-27.0	-26.3
N#Cc1ccc(C=NOC(=O)CBr)cc1 + C → C#N + Cc1ccc(C=NOC(=O)CBr)cc1	7.4	6.7
N#Cc1ccc(C=NOC(=O)CBr)cc1 + C → C=NOC(=O)CBr + Cc1ccc(C#N)cc1	7.8	4.7
N#Cc1ccc(C=NOC(=O)CS)cc1 + ClCl → N#Cc1ccc(C=NOC(=O)C(S)Cl)cc1 + Cl	-24.6	-23.6
N#Cc1ccc(C=NOC(=O)CS)cc1 + C → C=NOC(=O)CS + Cc1ccc(C#N)cc1	7.9	4.8
N#Cc1ccc(C=NOC(=O)CS)cc1 + C → CCS + N#Cc1ccc(C=NOC=O)cc1	6.1	3.7
N#Cc1ccc(C=NOC(=O)CS)cc1 + O[N+](=O)[O-] → N#Cc1ccc(C=NOC(=O)CS)cc1[N+](=O)[O-] + O	-22.7	-21.0
N#Cc1ccc(C=NOC(=O)CS)cc1 + [H][H] → N#Cc1ccc(CNOC(=O)CS)cc1	-18.6	-9.2
N#Cc1ccc(C=NOC(=O)CS)cc1 + O[N+](=O)[O-] → N#Cc1ccc(C=NOC(=O)CS)c([N+](=O)[O-])c1 + O	-23.1	-21.5
N#Cc1ccc(C=NOC(=O)CS)cc1 + ClCl → N#Cc1ccc(C=NOC(=O)CS)c(Cl)c1 + Cl	-26.9	-26.5
N#Cc1ccc(C=NOC(=O)CS)cc1 + ClCl → N#Cc1ccc(C=NOC(=O)CS)cc1Cl + Cl	-26.6	-26.0